**Bonds broken and formed (computed, gas phase, 298.15 K, bond dissociation enthalpies in kJ/mol, ±1.9 kJ/mol)**

Brc1cccnc1 (3-bromopyridine) + Cl (hydrogen chloride) -> Clc1ncccc1Br + [H][H] (hydrogen); broken C-H in Brc1cccnc1 (3-bromopyridine) 454, Cl-H in Cl (hydrogen chloride) 431; formed C-Cl in Clc1ncccc1Br 385, H-H in [H][H] (hydrogen) 435; ΔH 885 - 820 = 65 kJ/mol